# Bond dissociation enthalpies (calculated, gas phase, 298.15 K, some bonds left out, machine-learned potential, ±0.5 kcal/mol)

## CC(=O)OC1CCN(O)C(=O)C1

{"bond": "C-C", "radicals_formed": "methyl radical ([CH3]) + O=[C]OC1CCN(O)C(=O)C1", "bond_dissociation_enthalpy_kcal_per_mol": 95.0}
{"bond": "C-O", "radicals_formed": "acetyl radical (C[C]=O) + [O]C1CCN(O)C(=O)C1", "bond_dissociation_enthalpy_kcal_per_mol": 101.8}
{"bond": "C-O", "radicals_formed": "CC([O])=O + O=C1C[CH]CCN1O", "bond_dissociation_enthalpy_kcal_per_mol": 90.1}
{"bond": "N-O", "radicals_formed": "CC(=O)OC1CC[N]C(=O)C1 + hydroxyl radical ([OH])", "bond_dissociation_enthalpy_kcal_per_mol": 72.0}
{"bond": "C-H", "radicals_formed": "[CH2]C(=O)OC1CCN(O)C(=O)C1 + hydrogen atom ([H])", "bond_dissociation_enthalpy_kcal_per_mol": 98.5}
{"bond": "C-H", "radicals_formed": "CC(=O)O[C]1CCN(O)C(=O)C1 + hydrogen atom ([H])", "bond_dissociation_enthalpy_kcal_per_mol": 100.0}
{"bond": "C-H", "radicals_formed": "CC(=O)OC1[CH]CN(O)C(=O)C1 + hydrogen atom ([H])", "bond_dissociation_enthalpy_kcal_per_mol": 101.2}
{"bond": "C-H", "radicals_formed": "CC(=O)OC1C[CH]N(O)C(=O)C1 + hydrogen atom ([H])", "bond_dissociation_enthalpy_kcal_per_mol": 91.9}
{"bond": "O-H", "radicals_formed": "CC(=O)OC1CCN([O])C(=O)C1 + hydrogen atom ([H])", "bond_dissociation_enthalpy_kcal_per_mol": 84.0}
{"bond": "C-H", "radicals_formed": "CC(=O)OC1[CH]C(=O)N(O)CC1 + hydrogen atom ([H])", "bond_dissociation_enthalpy_kcal_per_mol": 95.8}

## CC(C)OC(=O)CCF

{"bond": "C-C", "radicals_formed": "methyl radical ([CH3]) + C[CH]OC(=O)CCF", "bond_dissociation_enthalpy_kcal_per_mol": 90.0}
{"bond": "C-O", "radicals_formed": "isopropyl radical (C[CH]C) + [O]C(=O)CCF", "bond_dissociation_enthalpy_kcal_per_mol": 91.9}
{"bond": "C-O", "radicals_formed": "CC(C)[O] + O=[C]CCF", "bond_dissociation_enthalpy_kcal_per_mol": 102.2}
{"bond": "C-C", "radicals_formed": "CC(C)O[C]=O + [CH2]CF", "bond_dissociation_enthalpy_kcal_per_mol": 93.1}
{"bond": "C-C", "radicals_formed": "[CH2]C(=O)OC(C)C + [CH2]F", "bond_dissociation_enthalpy_kcal_per_mol": 87.9}
{"bond": "C-F", "radicals_formed": "[CH2]CC(=O)OC(C)C + fluorine atom ([F])", "bond_dissociation_enthalpy_kcal_per_mol": 112.4}
{"bond": "C-H", "radicals_formed": "[CH2]C(C)OC(=O)CCF + hydrogen atom ([H])", "bond_dissociation_enthalpy_kcal_per_mol": 102.9}
{"bond": "C-H", "radicals_formed": "C[C](C)OC(=O)CCF + hydrogen atom ([H])", "bond_dissociation_enthalpy_kcal_per_mol": 99.4}
{"bond": "C-H", "radicals_formed": "CC(C)OC(=O)[CH]CF + hydrogen atom ([H])", "bond_dissociation_enthalpy_kcal_per_mol": 95.9}
{"bond": "C-H", "radicals_formed": "CC(C)OC(=O)C[CH]F + hydrogen atom ([H])", "bond_dissociation_enthalpy_kcal_per_mol": 100.3}

## methylcyclobutane (CC1CCC1)

{"bond": "C-C", "radicals_formed": "methyl radical ([CH3]) + [CH]1CCC1", "bond_dissociation_enthalpy_kcal_per_mol": 90.5}
{"bond": "C-H", "radicals_formed": "[CH2]C1CCC1 + hydrogen atom ([H])", "bond_dissociation_enthalpy_kcal_per_mol": 100.5}
{"bond": "C-H", "radicals_formed": "C[C]1CCC1 + hydrogen atom ([H])", "bond_dissociation_enthalpy_kcal_per_mol": 98.1}
{"bond": "C-H", "radicals_formed": "CC1[CH]CC1 + hydrogen atom ([H])", "bond_dissociation_enthalpy_kcal_per_mol": 100.4}
{"bond": "C-H", "radicals_formed": "CC1C[CH]C1 + hydrogen atom ([H])", "bond_dissociation_enthalpy_kcal_per_mol": 100.0}

## Fc1ccccc1C(F)(F)F

{"bond": "C-F", "radicals_formed": "fluorine atom ([F]) + FC(F)(F)c1[c]cccc1", "bond_dissociation_enthalpy_kcal_per_mol": 125.3}
{"bond": "C-C", "radicals_formed": "Fc1[c]cccc1 + F[C](F)F", "bond_dissociation_enthalpy_kcal_per_mol": 110.3}
{"bond": "C-F", "radicals_formed": "F[C](F)c1ccccc1F + fluorine atom ([F])", "bond_dissociation_enthalpy_kcal_per_mol": 120.0}
{"bond": "C-H", "radicals_formed": "Fc1[c]cccc1C(F)(F)F + hydrogen atom ([H])", "bond_dissociation_enthalpy_kcal_per_mol": 115.8}
{"bond": "C-H", "radicals_formed": "Fc1c[c]ccc1C(F)(F)F + hydrogen atom ([H])", "bond_dissociation_enthalpy_kcal_per_mol": 113.4}
{"bond": "C-H", "radicals_formed": "Fc1cc[c]cc1C(F)(F)F + hydrogen atom ([H])", "bond_dissociation_enthalpy_kcal_per_mol": 114.2}
{"bond": "C-H", "radicals_formed": "Fc1ccc[c]c1C(F)(F)F + hydrogen atom ([H])", "bond_dissociation_enthalpy_kcal_per_mol": 114.5}

## C=CC=CC=Cc1ccc(C(F)(F)F)cc1

{"bond": "C-C", "radicals_formed": "vinyl radical ([CH]=C) + [CH]=CC=Cc1ccc(C(F)(F)F)cc1", "bond_dissociation_enthalpy_kcal_per_mol": 117.9}
{"bond": "C-C", "radicals_formed": "[CH]=CC=C + [CH]=Cc1ccc(C(F)(F)F)cc1", "bond_dissociation_enthalpy_kcal_per_mol": 119.2}
{"bond": "C-C", "radicals_formed": "[CH]=CC=CC=C + FC(F)(F)c1cc[c]cc1", "bond_dissociation_enthalpy_kcal_per_mol": 118.8}
{"bond": "C-C", "radicals_formed": "C=CC=CC=Cc1cc[c]cc1 + F[C](F)F", "bond_dissociation_enthalpy_kcal_per_mol": 110.9}
{"bond": "C-F", "radicals_formed": "C=CC=CC=Cc1ccc([C](F)F)cc1 + fluorine atom ([F])", "bond_dissociation_enthalpy_kcal_per_mol": 116.5}
{"bond": "C-H", "radicals_formed": "[CH]=CC=CC=Cc1ccc(C(F)(F)F)cc1 + hydrogen atom ([H])", "bond_dissociation_enthalpy_kcal_per_mol": 111.9}
{"bond": "C-H", "radicals_formed": "C=[C]C=CC=Cc1ccc(C(F)(F)F)cc1 + hydrogen atom ([H])", "bond_dissociation_enthalpy_kcal_per_mol": 93.6}
{"bond": "C-H", "radicals_formed": "C=C[C]=CC=Cc1ccc(C(F)(F)F)cc1 + hydrogen atom ([H])", "bond_dissociation_enthalpy_kcal_per_mol": 104.0}
{"bond": "C-H", "radicals_formed": "C=CC=[C]C=Cc1ccc(C(F)(F)F)cc1 + hydrogen atom ([H])", "bond_dissociation_enthalpy_kcal_per_mol": 99.3}
{"bond": "C-H", "radicals_formed": "C=CC=C[C]=Cc1ccc(C(F)(F)F)cc1 + hydrogen atom ([H])", "bond_dissociation_enthalpy_kcal_per_mol": 97.2}
{"bond": "C-H", "radicals_formed": "C=CC=CC=[C]c1ccc(C(F)(F)F)cc1 + hydrogen atom ([H])", "bond_dissociation_enthalpy_kcal_per_mol": 105.6}
{"bond": "C-H", "radicals_formed": "C=CC=CC=Cc1[c]cc(C(F)(F)F)cc1 + hydrogen atom ([H])", "bond_dissociation_enthalpy_kcal_per_mol": 112.5}
{"bond": "C-H", "radicals_formed": "C=CC=CC=Cc1c[c]c(C(F)(F)F)cc1 + hydrogen atom ([H])", "bond_dissociation_enthalpy_kcal_per_mol": 113.8}

## C=CC(C)NC=CSC

{"bond": "C-C", "radicals_formed": "vinyl radical ([CH]=C) + C[CH]NC=CSC", "bond_dissociation_enthalpy_kcal_per_mol": 92.2}
{"bond": "C-C", "radicals_formed": "C=C[CH]NC=CSC + methyl radical ([CH3])", "bond_dissociation_enthalpy_kcal_per_mol": 70.2}
{"bond": "C-N", "radicals_formed": "C=C[CH]C + CSC=C[NH]", "bond_dissociation_enthalpy_kcal_per_mol": 52.8}
{"bond": "C-N", "radicals_formed": "C=CC(C)[NH] + [CH]=CSC", "bond_dissociation_enthalpy_kcal_per_mol": 102.6}
{"bond": "C-S", "radicals_formed": "[CH]=CNC(C)C=C + C[S]", "bond_dissociation_enthalpy_kcal_per_mol": 88.5}
{"bond": "C-S", "radicals_formed": "C=CC(C)NC=C[S] + methyl radical ([CH3])", "bond_dissociation_enthalpy_kcal_per_mol": 56.5}
{"bond": "C-H", "radicals_formed": "[CH]=CC(C)NC=CSC + hydrogen atom ([H])", "bond_dissociation_enthalpy_kcal_per_mol": 111.5}
{"bond": "C-H", "radicals_formed": "C=[C]C(C)NC=CSC + hydrogen atom ([H])", "bond_dissociation_enthalpy_kcal_per_mol": 109.6}
{"bond": "C-H", "radicals_formed": "C=C[C](C)NC=CSC + hydrogen atom ([H])", "bond_dissociation_enthalpy_kcal_per_mol": 78.2}
{"bond": "C-H", "radicals_formed": "[CH2]C(C=C)NC=CSC + hydrogen atom ([H])", "bond_dissociation_enthalpy_kcal_per_mol": 102.8}
{"bond": "N-H", "radicals_formed": "C=CC(C)[N]C=CSC + hydrogen atom ([H])", "bond_dissociation_enthalpy_kcal_per_mol": 81.6}
{"bond": "C-H", "radicals_formed": "C=CC(C)N[C]=CSC + hydrogen atom ([H])", "bond_dissociation_enthalpy_kcal_per_mol": 107.7}
{"bond": "C-H", "radicals_formed": "C=CC(C)NC=[C]SC + hydrogen atom ([H])", "bond_dissociation_enthalpy_kcal_per_mol": 104.6}
{"bond": "C-H", "radicals_formed": "[CH2]SC=CNC(C)C=C + hydrogen atom ([H])", "bond_dissociation_enthalpy_kcal_per_mol": 94.4}

## CC(=O)OC(CS)=NO

{"bond": "C-C", "radicals_formed": "methyl radical ([CH3]) + O=[C]OC(CS)=NO", "bond_dissociation_enthalpy_kcal_per_mol": 95.3}
{"bond": "C-O", "radicals_formed": "acetyl radical (C[C]=O) + [O]C(CS)=NO", "bond_dissociation_enthalpy_kcal_per_mol": 66.6}
{"bond": "C-O", "radicals_formed": "CC([O])=O + ON=[C]CS", "bond_dissociation_enthalpy_kcal_per_mol": 95.8}
{"bond": "C-C", "radicals_formed": "CC(=O)O[C]=NO + [CH2]S", "bond_dissociation_enthalpy_kcal_per_mol": 96.1}
{"bond": "C-S", "radicals_formed": "[CH2]C(=NO)OC(C)=O + sulfanyl radical ([SH])", "bond_dissociation_enthalpy_kcal_per_mol": 62.4}
{"bond": "N-O", "radicals_formed": "CC(=O)OC(=[N])CS + hydroxyl radical ([OH])", "bond_dissociation_enthalpy_kcal_per_mol": 65.3}
{"bond": "C-H", "radicals_formed": "[CH2]C(=O)OC(CS)=NO + hydrogen atom ([H])", "bond_dissociation_enthalpy_kcal_per_mol": 98.8}
{"bond": "C-H", "radicals_formed": "CC(=O)OC([CH]S)=NO + hydrogen atom ([H])", "bond_dissociation_enthalpy_kcal_per_mol": 83.6}
{"bond": "S-H", "radicals_formed": "CC(=O)OC(C[S])=NO + hydrogen atom ([H])", "bond_dissociation_enthalpy_kcal_per_mol": 88.3}
{"bond": "O-H", "radicals_formed": "CC(=O)OC(CS)=N[O] + hydrogen atom ([H])", "bond_dissociation_enthalpy_kcal_per_mol": 87.9}

## OB(O)C1C=COC=C1

{"bond": "B-O", "radicals_formed": "hydroxyl radical ([OH]) + O[B]C1C=COC=C1", "bond_dissociation_enthalpy_kcal_per_mol": 149.9}
{"bond": "C-B", "radicals_formed": "O[B]O + [CH]1C=COC=C1", "bond_dissociation_enthalpy_kcal_per_mol": 76.5}
{"bond": "C-H", "radicals_formed": "OB(O)[C]1C=COC=C1 + hydrogen atom ([H])", "bond_dissociation_enthalpy_kcal_per_mol": 67.8}
{"bond": "C-H", "radicals_formed": "OB(O)C1[C]=COC=C1 + hydrogen atom ([H])", "bond_dissociation_enthalpy_kcal_per_mol": 112.5}
{"bond": "C-H", "radicals_formed": "OB(O)C1C=[C]OC=C1 + hydrogen atom ([H])", "bond_dissociation_enthalpy_kcal_per_mol": 113.0}